Isomers of C7H5F3N2O4 (calculated, gas phase, 298.15 K, machine-learned potential, ±0.3 kcal/mol):

isomer,ΔH relative to the lowest isomer listed (kcal/mol)
O=C(O)/C(=C(/O)OC(F)(F)F)c1ncc[nH]1,1.4
O=C(O)/C(=C(\O)OC(F)(F)F)c1ncc[nH]1,0.0